# Bond strengths of CC(=O)NC1CC(=O)N(OC(C)=O)C1, calculated (isolated molecules, 298.15 K, machine-learned potential, ±2 kJ/mol)

bond: radicals formed | bond dissociation enthalpy (kJ/mol)
- C-C: [CH3] (methyl radical) + CC(=O)ON1CC(N[C]=O)CC1=O | 373.5
- C-N: C[C]=O (acetyl radical) + CC(=O)ON1CC([NH])CC1=O | 409.4
- C-N: CC([NH])=O + CC(=O)ON1C[CH]CC1=O | 400.2
- N-O: CC(=O)NC1C[N]C(=O)C1 + CC([O])=O | 254.9
- C-O: CC(=O)NC1CC(=O)N([O])C1 + C[C]=O (acetyl radical) | 298.4
- C-C: CC(=O)NC1CC(=O)N(O[C]=O)C1 + [CH3] (methyl radical) | 406.1
- C-H: [CH2]C(=O)NC1CC(=O)N(OC(C)=O)C1 + [H] (hydrogen atom) | 411.5
- N-H: CC(=O)[N]C1CC(=O)N(OC(C)=O)C1 + [H] (hydrogen atom) | 456.9
- C-H: CC(=O)N[C]1CC(=O)N(OC(C)=O)C1 + [H] (hydrogen atom) | 396.1
- C-H: CC(=O)NC1[CH]C(=O)N(OC(C)=O)C1 + [H] (hydrogen atom) | 408.1
- C-H: [CH2]C(=O)ON1CC(NC(C)=O)CC1=O + [H] (hydrogen atom) | 416.7
- C-H: CC(=O)NC1[CH]N(OC(C)=O)C(=O)C1 + [H] (hydrogen atom) | 396.8